Computed bond strengths (isolated molecules, 298.15 K, machine-learned potential, ±0.02 eV):

CC(O)C1CCNC1

bond	radicals formed	bond dissociation enthalpy (eV)
O-H	CC([O])C1CCNC1 + [H]	4.658
C-H	[CH2]C(O)C1CCNC1 + [H]	4.398
C-H	CC(O)[C]1CCNC1 + [H]	4.285
C-O	C[CH]C1CCNC1 + [OH]	4.245
C-H	CC(O)C1[CH]CNC1 + [H]	4.216
N-H	CC(O)C1CC[N]C1 + [H]	4.059
C-H	C[C](O)C1CCNC1 + [H]	4.027
C-H	CC(O)C1C[CH]NC1 + [H]	4.009
C-H	CC(O)C1[CH]NCC1 + [H]	3.981
C-C	C[CH]O + [CH]1CCNC1	3.721
C-C	[CH3] + O[CH]C1CCNC1	3.679

CC(O)c1nc(F)ns1

bond	radicals formed	bond dissociation enthalpy (eV)
C-F	CC(O)c1n[c]ns1 + [F]	5.578
O-H	CC([O])c1nc(F)ns1 + [H]	4.641
C-C	C[CH]O + Fc1n[c]sn1	4.491
C-H	[CH2]C(O)c1nc(F)ns1 + [H]	4.472
C-O	C[CH]c1nc(F)ns1 + [OH]	3.561
C-H	C[C](O)c1nc(F)ns1 + [H]	3.472
C-C	[CH3] + O[CH]c1nc(F)ns1	3.121

CC(O)n1ccnc1

bond	radicals formed	bond dissociation enthalpy (eV)
C-H	CC(O)n1[c]cnc1 + [H]	5.217
C-H	CC(O)n1c[c]nc1 + [H]	5.084
C-H	CC(O)n1[c]ncc1 + [H]	5.058
O-H	CC([O])n1ccnc1 + [H]	4.682
C-H	[CH2]C(O)n1ccnc1 + [H]	4.522
C-H	C[C](O)n1ccnc1 + [H]	4.094
C-O	C[CH]n1ccnc1 + [OH]	4.000
C-C	[CH3] + O[CH]n1ccnc1	3.810
C-N	C[CH]O + C1=CN=C[N]1	3.533

CC(S)C1CCCC1

bond	radicals formed	bond dissociation enthalpy (eV)
C-H	[CH2]C(S)C1CCCC1 + [H]	4.353
C-H	CC(S)C1[CH]CCC1 + [H]	4.186
C-H	CC(S)C1C[CH]CC1 + [H]	4.165
C-H	C[C](S)C1CCCC1 + [H]	4.031
C-H	CC(S)[C]1CCCC1 + [H]	4.030
S-H	CC([S])C1CCCC1 + [H]	3.790
C-C	[CH3] + S[CH]C1CCCC1	3.634
C-C	C[CH]S + [CH]1CCCC1	3.461
C-S	C[CH]C1CCCC1 + [SH]	3.208

CC1(C#N)CNCS1

bond	radicals formed	bond dissociation enthalpy (eV)
C-C	C[C]1CNCS1 + [C]#N	4.779
C-H	[CH2]C1(C#N)CNCS1 + [H]	4.396
C-H	CC1(C#N)[CH]NCS1 + [H]	4.183
N-H	CC1(C#N)C[N]CS1 + [H]	4.178
C-H	CC1(C#N)CN[CH]S1 + [H]	3.965
C-C	[CH3] + N#C[C]1CNCS1	3.218

CC1(C#N)NC1Br

bond	radicals formed	bond dissociation enthalpy (eV)
C-C	C[C]1NC1Br + [C]#N	5.189
C-H	CC1(C#N)N[C]1Br + [H]	4.428
C-H	[CH2]C1(C#N)NC1Br + [H]	4.396
N-H	CC1(C#N)[N]C1Br + [H]	4.248
C-C	[CH3] + N#C[C]1NC1Br	4.013
C-Br	CC1(C#N)[CH]N1 + [Br]	3.171

CC1(C#N)NCCC1N

bond	radicals formed	bond dissociation enthalpy (eV)
C-C	C[C]1NCCC1N + [C]#N	4.900
C-H	[CH2]C1(C#N)NCCC1N + [H]	4.441
N-H	CC1(C#N)NCCC1[NH] + [H]	4.437
C-H	CC1(C#N)NC[CH]C1N + [H]	4.257
N-H	CC1(C#N)[N]CCC1N + [H]	4.165
C-H	CC1(C#N)NCC[C]1N + [H]	4.027
C-H	CC1(C#N)N[CH]CC1N + [H]	3.992
C-N	CC1(C#N)[CH]CCN1 + [NH2]	3.762
C-C	[CH3] + N#C[C]1NCCC1N	3.218

CC1(C(=O)O)CCOC1

bond	radicals formed	bond dissociation enthalpy (eV)
O-H	CC1(C([O])=O)CCOC1 + [H]	4.731
C-O	CC1([C]=O)CCOC1 + [OH]	4.717
C-H	[CH2]C1(C(=O)O)CCOC1 + [H]	4.416
C-H	CC1(C(=O)O)[CH]COC1 + [H]	4.300
C-H	CC1(C(=O)O)C[CH]OC1 + [H]	4.085
C-H	CC1(C(=O)O)[CH]OCC1 + [H]	4.027
C-C	C[C]1CCOC1 + O=[C]O	3.852
C-C	[CH3] + O=C(O)[C]1CCOC1	3.489